Computed bond dissociation enthalpies (gas phase, 298.15 K, from a machine-learned potential, ±0.02 eV):

C=C(C)C(CC=O)C[Si](C)(C)C

bond: radicals formed, bond dissociation enthalpy (eV)
C-H: [CH]=C(C)C(CC=O)C[Si](C)(C)C + [H], 4.849
C-H: [CH2][Si](C)(C)CC(CC=O)C(=C)C + [H], 4.386
C-C: C=[C]C(CC=O)C[Si](C)(C)C + [CH3], 4.311
C-H: C=C(C)C([CH][Si](C)(C)C)CC=O + [H], 4.227
C-C: C=[C]C + C[Si](C)(C)C[CH]CC=O, 4.075
C-Si: C=C(C)C(CC=O)C[Si](C)C + [CH3], 4.010
C-Si: [CH2]C(CC=O)C(=C)C + C[Si](C)C, 3.937
C-H: C=C(C)C([CH]C=O)C[Si](C)(C)C + [H], 3.914
C-H: C=C(C)C(C[C]=O)C[Si](C)(C)C + [H], 3.869
C-H: [CH2]C(=C)C(CC=O)C[Si](C)(C)C + [H], 3.831
C-C: [CH2]C(C[Si](C)(C)C)C(=C)C + [CH]=O, 3.636
C-H: C=C(C)[C](CC=O)C[Si](C)(C)C + [H], 3.595
C-C: C=C(C)[CH]CC=O + [CH2][Si](C)(C)C, 3.172
C-C: C=C(C)[CH]C[Si](C)(C)C + [CH2]C=O, 2.866

C=C(C)CC(CC=O)OC(F)(F)F

C-F: C=C(C)CC(CC=O)O[C](F)F + [F], 5.559
C-H: [CH]=C(C)CC(CC=O)OC(F)(F)F + [H], 4.873
C-O: C=C(C)CC([O])CC=O + F[C](F)F, 4.541
C-C: C=[C]CC(CC=O)OC(F)(F)F + [CH3], 4.357
C-C: C=[C]C + [CH2]C(CC=O)OC(F)(F)F, 4.341
C-H: C=C(C)C[C](CC=O)OC(F)(F)F + [H], 4.323
C-O: C=C(C)C[CH]CC=O + [O]C(F)(F)F, 4.297
C-H: C=C(C)CC([CH]C=O)OC(F)(F)F + [H], 4.008
C-H: C=C(C)[CH]C(CC=O)OC(F)(F)F + [H], 3.913
C-H: C=C(C)CC(C[C]=O)OC(F)(F)F + [H], 3.901
C-H: [CH2]C(=C)CC(CC=O)OC(F)(F)F + [H], 3.838
C-C: [CH2]C(CC(=C)C)OC(F)(F)F + [CH]=O, 3.662
C-C: C=C(C)C[CH]OC(F)(F)F + [CH2]C=O, 3.591
C-C: [CH2]C(=C)C + O=CC[CH]OC(F)(F)F, 3.370

C=C(C)CC(CC=O)c1ccc(OC)cc1

C-H: [CH]=C(C)CC(CC=O)c1ccc(OC)cc1 + [H], 4.863
C-H: C=C(C)CC(CC=O)c1c[c]c(OC)cc1 + [H], 4.859
C-H: C=C(C)CC(CC=O)c1[c]cc(OC)cc1 + [H], 4.833
C-C: C=C(C)C[CH]CC=O + COc1cc[c]cc1, 4.415
C-O: C=C(C)CC(CC=O)c1cc[c]cc1 + C[O], 4.402
C-C: C=[C]CC(CC=O)c1ccc(OC)cc1 + [CH3], 4.296
C-C: C=[C]C + [CH2]C(CC=O)c1ccc(OC)cc1, 4.272
C-H: [CH2]Oc1ccc(C(CC=O)CC(=C)C)cc1 + [H], 4.250
C-H: C=C(C)CC([CH]C=O)c1ccc(OC)cc1 + [H], 3.948
C-H: C=C(C)CC(C[C]=O)c1ccc(OC)cc1 + [H], 3.863
C-H: [CH2]C(=C)CC(CC=O)c1ccc(OC)cc1 + [H], 3.826
C-H: C=C(C)[CH]C(CC=O)c1ccc(OC)cc1 + [H], 3.805
C-H: C=C(C)C[C](CC=O)c1ccc(OC)cc1 + [H], 3.743
C-C: [CH2]C(CC(=C)C)c1ccc(OC)cc1 + [CH]=O, 3.623
C-C: C=C(C)C[CH]c1ccc(OC)cc1 + [CH2]C=O, 3.018
C-O: C=C(C)CC(CC=O)c1ccc([O])cc1 + [CH3], 2.760
C-C: [CH2]C(=C)C + COc1ccc([CH]CC=O)cc1, 2.759

C=CC(C)CC=O

C-H: [CH]=CC(C)CC=O + [H], 4.805
C-H: C=[C]C(C)CC=O + [H], 4.687
C-H: [CH2]C(C=C)CC=O + [H], 4.439
C-C: [CH]=C + C[CH]CC=O, 4.280
C-H: C=CC(C)[CH]C=O + [H], 3.950
C-H: C=CC(C)C[C]=O + [H], 3.859
C-C: [CH2]C(C)C=C + [CH]=O, 3.634
C-H: C=C[C](C)CC=O + [H], 3.620
C-C: C=C[CH]CC=O + [CH3], 3.235
C-C: C=C[CH]C + [CH2]C=O, 2.896

C=CCC(CC=C)CC=O

C-H: [CH]=CCC(CC=C)CC=O + [H], 4.817
C-H: C=[C]CC(CC=C)CC=O + [H], 4.654
C-C: [CH]=C + [CH2]C(CC=C)CC=O, 4.356
C-H: C=CC[C](CC=C)CC=O + [H], 4.209
C-H: C=CCC([CH]C=O)CC=C + [H], 3.936
C-H: C=CCC(C[C]=O)CC=C + [H], 3.844
C-H: C=C[CH]C(CC=C)CC=O + [H], 3.728
C-C: [CH2]C(CC=C)CC=C + [CH]=O, 3.625
C-C: C=CC[CH]CC=C + [CH2]C=O, 3.555
C-C: [CH2]C=C + C=CC[CH]CC=O, 3.210

C=CCC(CC=O)B(O)O

B-O: C=CCC([B]O)CC=O + [OH], 6.523
O-H: C=CCC(CC=O)B([O])O + [H], 4.984
C-H: [CH]=CCC(CC=O)B(O)O + [H], 4.879
C-H: C=[C]CC(CC=O)B(O)O + [H], 4.673
C-B: C=CC[CH]CC=O + O[B]O, 4.441
C-C: [CH]=C + [CH2]C(CC=O)B(O)O, 4.288
C-H: C=CC[C](CC=O)B(O)O + [H], 3.971
C-H: C=CCC(C[C]=O)B(O)O + [H], 3.919
C-H: C=CCC([CH]C=O)B(O)O + [H], 3.753
C-C: [CH2]C(CC=C)B(O)O + [CH]=O, 3.650
C-H: C=C[CH]C(CC=O)B(O)O + [H], 3.622
C-C: C=CC[CH]B(O)O + [CH2]C=O, 3.335
C-C: [CH2]C=C + O=CC[CH]B(O)O, 2.971